# Calculated reaction energies (gas phase, 298.15 K, ±2 to 4 kJ/mol)

{"reaction": "NC(=O)C(O)=CC(=O)CC1CC1 + [H][H] (hydrogen) = CC(C)CC(=O)C=C(O)C(N)=O", "type": "opening of the three-membered ring with hydrogen", "heat_of_reaction_kj_per_mol": -160.3, "gibbs_energy_of_reaction_kj_per_mol": -126.6, "log10_k": 22.2}
{"reaction": "NC(=O)C(O)=CC(=O)CC1CC1 + [H][H] (hydrogen) = NC(=O)C(O)=CC(O)CC1CC1", "type": "hydrogenation of the C=O bond", "heat_of_reaction_kj_per_mol": -27.5, "gibbs_energy_of_reaction_kj_per_mol": 6.5, "log10_k": -1.1}
{"reaction": "NC(=O)C(O)=CC(=O)CC1CC1 + O (water) = NC(=O)C(O)(O)CC(=O)CC1CC1", "type": "addition of water to the C=C bond", "heat_of_reaction_kj_per_mol": -26.9, "gibbs_energy_of_reaction_kj_per_mol": 21.2, "log10_k": -3.7}
{"reaction": "NC(=O)C(O)=CC(=O)CC1CC1 + O (water) = NC(=O)C(O)C(O)C(=O)CC1CC1", "type": "addition of water to the C=C bond", "heat_of_reaction_kj_per_mol": -0.7, "gibbs_energy_of_reaction_kj_per_mol": 49.0, "log10_k": -8.6}
{"reaction": "NC(=O)C(O)=CC(=O)COc1ccccc1 + Cl (hydrogen chloride) = NC(=O)C(O)C(Cl)C(=O)COc1ccccc1", "type": "addition of hydrogen chloride to the C=C bond", "heat_of_reaction_kj_per_mol": 6.1, "gibbs_energy_of_reaction_kj_per_mol": 48.9, "log10_k": -8.6}
{"reaction": "NC(=O)C(O)=CC(=O)COc1ccccc1 + O[N+](=O)[O-] (nitric acid) = NC(=O)C(O)=CC(=O)COc1ccc([N+](=O)[O-])cc1 + O (water)", "type": "nitration of the aromatic ring with nitric acid", "heat_of_reaction_kj_per_mol": -129.3, "gibbs_energy_of_reaction_kj_per_mol": -122.1, "log10_k": 21.4}
{"reaction": "NC(=O)C(O)=CC(=O)COc1ccccc1 + O (water) = NC(=O)C(O)C(O)C(=O)COc1ccccc1", "type": "addition of water to the C=C bond", "heat_of_reaction_kj_per_mol": 0.7, "gibbs_energy_of_reaction_kj_per_mol": 48.2, "log10_k": -8.4}
{"reaction": "NC(=O)C(O)=CC(=O)COc1ccccc1 + ClCl (chlorine) = NC(=O)C(O)=CC(=O)COc1ccc(Cl)cc1 + Cl (hydrogen chloride)", "type": "chlorination of the aromatic ring", "heat_of_reaction_kj_per_mol": -120.6, "gibbs_energy_of_reaction_kj_per_mol": -117.8, "log10_k": 20.6}
{"reaction": "NCC(=O)C=C(O)CC(=O)O + C (methane) = CCC(=O)O (propionic acid) + NCC(=O)C=CO", "type": "exchange of groups with methane", "heat_of_reaction_kj_per_mol": 23.7, "gibbs_energy_of_reaction_kj_per_mol": 13.1, "log10_k": -2.3}
{"reaction": "NCC(=O)C=C(O)CC(=O)O + ClCl (chlorine) = NC(Cl)C(=O)C=C(O)CC(=O)O + Cl (hydrogen chloride)", "type": "chlorination of a saturated carbon", "heat_of_reaction_kj_per_mol": -121.1, "gibbs_energy_of_reaction_kj_per_mol": -114.7, "log10_k": 20.1}
{"reaction": "NCC(=O)C=C(O)CC(=O)O + NO (hydroxylamine) = NCC(C=C(O)CC(=O)O)=NO + O (water)", "type": "oxime formation", "heat_of_reaction_kj_per_mol": -32.6, "gibbs_energy_of_reaction_kj_per_mol": -22.3, "log10_k": 3.9}
{"reaction": "NCC(=O)C=C(O)CC(=O)O + O (water) = NCC(O)(O)C=C(O)CC(=O)O", "type": "hydration of the carbonyl group", "heat_of_reaction_kj_per_mol": -2.1, "gibbs_energy_of_reaction_kj_per_mol": 51.5, "log10_k": -9.0}
{"reaction": "NCC(=O)C=CO + NO (hydroxylamine) = NCC(C=CO)=NO + O (water)", "type": "oxime formation", "heat_of_reaction_kj_per_mol": -23.0, "gibbs_energy_of_reaction_kj_per_mol": -13.7, "log10_k": 2.4}
{"reaction": "NCC(=O)C=CO + [H][H] (hydrogen) = NCC(O)C=CO", "type": "hydrogenation of the C=O bond", "heat_of_reaction_kj_per_mol": -18.7, "gibbs_energy_of_reaction_kj_per_mol": 19.4, "log10_k": -3.4}
{"reaction": "NCC(=O)C=CO + Cl (hydrogen chloride) = NCC(=O)CC(O)Cl", "type": "addition of hydrogen chloride to the C=C bond", "heat_of_reaction_kj_per_mol": -25.3, "gibbs_energy_of_reaction_kj_per_mol": 19.1, "log10_k": -3.3}
{"reaction": "NCC(=O)C=CO + O (water) = NCC(O)(O)C=CO", "type": "hydration of the carbonyl group", "heat_of_reaction_kj_per_mol": -3.2, "gibbs_energy_of_reaction_kj_per_mol": 48.1, "log10_k": -8.4}